# Enthalpies of isomers, computed (gas phase, 298.15 K)

## C9H8N2O6 (±1.1 kJ/mol)

isomer,ΔH relative to the lowest isomer listed (kJ/mol)
O=C(O)c1c(OC/C=N\O)cccc1[N+](=O)[O-],0.0
O=C(O)c1c(OC/C=N/O)cccc1[N+](=O)[O-],0.2

## C5H4F3N3O (±2 kJ/mol)

isomer,ΔH relative to the lowest isomer listed (kJ/mol)
OCc1cnc(C(F)(F)F)nn1,0.0
FC(F)(F)ONc1cnccn1,16.3

## C4H5F3S (±1.5 kJ/mol)

isomer,ΔH relative to the lowest isomer listed (kJ/mol)
C/C(=C\S)C(F)(F)F,0.0
FC(F)(F)C/C=C\S,4.1
C/C(S)=C\C(F)(F)F,7.8
FC(F)(F)[C@@H]1CCS1,12.0
FC(F)(F)/C=C/CS,16.2
CS/C=C/C(F)(F)F,21.1
CCC(=S)C(F)(F)F,22.8
FC(F)(F)[C@@H]1C[C@H]1S,35.5

## C11H16N2O3 (±1.1 kJ/mol)

isomer,ΔH relative to the lowest isomer listed (kJ/mol)
CC(=O)[C@@H]1CC[C@H](C#N)[C@@](CN)(C(=O)O)C1,0.0
CC(=O)[C@@H]1CC[C@@H](C#N)[C@@](CN)(C(=O)O)C1,4.4
CC(=O)[C@@H]1CC[C@@H](C#N)[C@](CN)(C(=O)O)C1,6.7
CC(=O)[C@@H]1CC[C@H](C#N)[C@](CN)(C(=O)O)C1,16.7

## C12H13Cl (±1 kJ/mol)

isomer,ΔH relative to the lowest isomer listed (kJ/mol)
ClCc1cccc(/C=C/C2CC2)c1,0.0
ClCc1cccc(/C=C\C2CC2)c1,5.6

## C12H18N4O (±3 kJ/mol)

isomer,ΔH relative to the lowest isomer listed (kJ/mol)
O=C(N[C@@H]1CC[C@@H]2CCN[C@@H]2C1)c1c[nH]cn1,0.0
O=C(Nc1c[nH]cn1)N[C@@H]1C[C@@H]2CCCC[C@@H]21,47.1
CC(C)(C)[C@@H](Cc1c[nH]c(N)n1)c1ncco1,57.2
O=C(N[C@@]12CCCC[C@@H]1CCC2)c1c[nH]nn1,73.1
O=C(N[C@@]12CCCC[C@@H]1CCC2)c1cnn[nH]1,83.1